**Effects of one substituent, calculated (gas phase, 298.15 K, machine-learned potential, ±0.6 kcal/mol)**

Bond dissociation enthalpy

substituent	molecule	product	bond dissociation enthalpy (kcal/mol)
peroxycarboxy	O=CCc1cccc(C(=O)OO)c1	O=C[CH]c1cccc(C(=O)OO)c1 + [H]	83.0
chloromethyl	O=CCc1cccc(CCl)c1	O=C[CH]c1cccc(CCl)c1 + [H]	82.6
ethynyl	C#Cc1cccc(CC=O)c1	C#Cc1cccc([CH]C=O)c1 + [H]	82.8
azido	[N-]=[N+]=Nc1cccc(CC=O)c1	[N-]=[N+]=Nc1cccc([CH]C=O)c1 + [H]	82.4
oxiranyl	O=CCc1cccc(C2CO2)c1	O=C[CH]c1cccc(C2CO2)c1 + [H]	82.7
methylsulfinyl	CS(=O)c1cccc(CC=O)c1	CS(=O)c1cccc([CH]C=O)c1 + [H]	82.5
tert-butyl	CC(C)(C)c1cccc(CC=O)c1	CC(C)(C)c1cccc([CH]C=O)c1 + [H]	82.3
amino	Nc1cccc(CC=O)c1	Nc1cccc([CH]C=O)c1 + [H]	83.0
H	O=CCc1ccccc1	O=C[CH]c1ccccc1 + [H]	82.6

substituent	molecule	product	bond dissociation enthalpy (kcal/mol)
carbamoyl	CS(=O)(=O)COC(=O)NCC(N)=O	CS(=O)(=O)COC(=O)N[CH]C(N)=O + [H]	87.9
methylsulfonyl	CS(=O)(=O)CNC(=O)OCS(C)(=O)=O	CS(=O)(=O)[CH]NC(=O)OCS(C)(=O)=O + [H]	96.3
trifluoromethyl	CS(=O)(=O)COC(=O)NCC(F)(F)F	CS(=O)(=O)COC(=O)N[CH]C(F)(F)F + [H]	97.7
cyclopropyl	CS(=O)(=O)COC(=O)NCC1CC1	CS(=O)(=O)COC(=O)N[CH]C1CC1 + [H]	93.9
carboxy	CS(=O)(=O)COC(=O)NCC(=O)O	CS(=O)(=O)COC(=O)N[CH]C(=O)O + [H]	86.1
hydroxymethyl	CS(=O)(=O)COC(=O)NCCO	CS(=O)(=O)COC(=O)N[CH]CO + [H]	95.8
benzyl	CS(=O)(=O)COC(=O)NCCc1ccccc1	CS(=O)(=O)COC(=O)N[CH]Cc1ccccc1 + [H]	94.8
amino	CS(=O)(=O)COC(=O)NCN	CS(=O)(=O)COC(=O)N[CH]N + [H]	94.6
vinyl	C=CCNC(=O)OCS(C)(=O)=O	C=C[CH]NC(=O)OCS(C)(=O)=O + [H]	80.4
acetyl	CC(=O)CNC(=O)OCS(C)(=O)=O	CC(=O)[CH]NC(=O)OCS(C)(=O)=O + [H]	83.1
formyl	CS(=O)(=O)COC(=O)NCC=O	CS(=O)(=O)COC(=O)N[CH]C=O + [H]	81.4
methyl	CCNC(=O)OCS(C)(=O)=O	C[CH]NC(=O)OCS(C)(=O)=O + [H]	93.9

Condensation of the acid with methylamine with CN

substituent	molecule	product	reaction enthalpy (kcal/mol)
4-cyanophenyl	CCCC(C(=O)O)c1ccc(C#N)cc1	CCCC(C(=O)NC)c1ccc(C#N)cc1 + O	-7.7
methyl	CCCC(C)C(=O)O	CCCC(C)C(=O)NC + O	-6.6
trimethylsilyl	CCCC(C(=O)O)[Si](C)(C)C	CCCC(C(=O)NC)[Si](C)(C)C + O	-6.1
H	CCCCC(=O)O	CCCCC(=O)NC + O	-6.1
hydroxy	CCCC(O)C(=O)O	CCCC(O)C(=O)NC + O	-7.7
isopropyl	CCCC(C(=O)O)C(C)C	CCCC(C(=O)NC)C(C)C + O	-6.6